Bonds broken and formed, computed (isolated molecules, 298.15 K, bond dissociation enthalpies in kJ/mol, machine-learned potential, ±2 kJ/mol)

N#CC(C=O)CC=O + S -> O=CCS + N#CCC=O
Broken: C-C in N#CC(C=O)CC=O 296.2, S-H in S 380.5
Formed: C-S in O=CCS 280.8, C-H in N#CCC=O 369.5
ΔH = 676.7 - 650.3 = 26.4 kJ/mol